# Pair of linked rings of single atoms of Be and O, Be12O12, computed

Start (Å):
O (3.43, 0.00, 0.05); Be (2.84, 1.66, -0.02); O (1.65, 2.77, 0.13); Be (0.09, 3.39, -0.03); O (-1.73, 3.10, 0.04); Be (-2.74, 1.53, 0.08); O (-3.20, 0.05, 0.05); Be (-2.84, -1.68, -0.03); O (-1.66, -2.88, -0.03); Be (0.14, -3.26, 0.02); O (1.63, -2.71, 0.04); Be (2.82, -1.74, 0.06); O (6.89, 0.12, 0.04); Be (6.25, -0.14, 1.59); O (5.04, 0.02, 2.72); Be (3.59, 0.02, 3.31); O (1.74, -0.13, 3.04); Be (0.60, 0.05, 1.77); O (0.29, -0.02, 0.04); Be (0.53, -0.01, -1.69); O (1.83, 0.12, -2.98); Be (3.49, -0.02, -3.25); O (5.09, -0.02, -2.89); Be (6.31, -0.03, -1.67)

Relaxed: 2 Be6O6
Energy released: 24.5 eV, ±2%

Heated to 2200 K, 1.5 ps at each temperature: Be12O12

# Pair of linked rings of single atoms of H, O and Si, Si8H8O8

Start (Å):
Si (2.87, 0.02, -0.09); O (2.40, 1.38, 0.05); H (1.38, 2.26, -0.01); Si (-0.06, 2.73, -0.03); O (-1.43, 2.46, -0.01); H (-2.43, 1.38, 0.06); Si (-2.63, 0.05, 0.02); O (-2.29, -1.27, 0.06); H (-1.45, -2.59, -0.05); Si (0.10, -2.78, 0.08); O (1.34, -2.25, 0.04); H (2.41, -1.46, -0.06); Si (5.88, 0.04, -0.00); O (5.30, 0.11, 1.37); H (4.27, -0.06, 2.37); Si (2.86, 0.08, 2.68); O (1.36, 0.02, 2.56); H (0.54, 0.04, 1.29); Si (0.22, -0.08, 0.05); O (0.50, -0.01, -1.31); H (1.40, -0.03, -2.49); Si (3.01, 0.07, -2.77); O (4.31, -0.03, -2.39); H (5.25, 0.01, -1.49)

Relaxed: Si8H8O8
Energy released: 806 kcal/mol, ±2%

Relaxed positions (Å):
Si 4.52 1.15 -0.04
O 2.63 3.29 1.96
H 1.84 3.50 2.45
Si -0.28 1.81 -0.19
O -1.24 0.36 0.46
H -1.94 0.64 1.05
Si -1.65 -1.41 -0.17
O -0.10 -2.09 0.15
H -1.90 0.29 -3.05
Si 1.32 -2.65 0.62
O 1.95 -1.09 1.18
H 1.32 -0.35 1.02
Si 3.53 -0.21 1.54
O 4.17 -1.50 2.32
H 5.11 -1.44 2.47
Si 2.65 1.85 1.19
O 1.10 1.48 0.70
H -0.07 -1.25 -3.17
Si -0.92 -0.48 -2.25
O 0.15 0.75 -1.63
H 1.16 0.53 -1.76
Si 3.22 0.05 -1.56
O 3.84 -1.46 -1.85
H 4.71 -1.66 -1.48

Heated to 2200 K, 1.5 ps at each temperature: Si3H4O3, Si3H2O2 and Si2H2O3

# Star of single atoms of C, H and S, C7H6S7

Start (Å):
S (0.07, 5.10, 0.03); C (-0.93, 2.21, -0.04); S (-1.33, 0.89, -0.05); H (-1.86, -0.49, 0.05); C (-2.22, -1.83, -0.03); S (-2.74, -3.26, -0.01); H (-1.23, -2.64, 0.06); C (-0.16, -2.05, -0.05); S (1.01, -1.23, 0.01); H (2.13, -0.36, -0.02); C (3.31, 0.49, 0.02); S (4.62, 1.34, -0.06); H (2.18, 1.60, 0.02); C (0.80, 1.58, -0.06); S (-2.18, 1.60, -0.05); H (-3.65, 1.47, -0.04); C (-3.30, 0.59, -0.06); S (1.19, -2.87, 0.06); H (2.51, -3.79, -0.03); C (2.22, -1.89, -0.02)

Relaxed: C3H2S2, C2H2S2, 2 CHS and S
Energy released: 8494 kJ/mol, ±2%

Relaxed positions (Å):
S -0.49 3.82 2.21
C -0.01 1.87 -0.25
S -1.28 0.79 -0.15
H -3.88 -1.14 -0.04
C -3.41 -2.13 -0.03
S -3.94 -3.59 -0.01
H -1.03 -2.66 -0.07
C 0.06 -2.71 -0.10
S 1.28 -1.59 -0.09
H 3.95 -0.12 -0.05
C 3.84 0.97 -0.12
S 4.83 2.17 -0.23
H 1.84 3.19 -0.36
C 0.97 2.58 -0.30
S -2.88 2.19 -0.25
H -5.05 1.93 -0.22
C -4.18 1.27 -0.17
S 2.83 -3.97 -0.02
H 4.17 -4.11 0.02
C 2.81 -2.28 -0.04

Heated to 2200 K, 1.5 ps at each temperature: C3H2S3, C2H2S2 and 2 CHS

# Tree of single atoms of C, Cl and Mg, C4Cl4Mg4

Start (Å):
C (-0.12, -0.02, 0.02); Cl (-0.03, 1.94, 0.01); Mg (-0.05, 3.89, 0.01); C (-0.06, 5.72, -0.03); Cl (0.05, 7.48, -0.05); Mg (0.03, 9.61, -0.01); C (-4.00, 4.01, 0.06); Cl (-2.00, 3.46, -0.11); Mg (2.17, 3.42, -0.02); C (4.05, 4.14, 0.06); Cl (-2.82, 7.59, 0.09); Mg (2.82, 7.61, 0.07)

Relaxed: C4Cl4Mg4
Energy released: 2578 kJ/mol, ±2%

Relaxed positions (Å):
C (0.53, 1.92, 0.73); Cl (0.97, 0.39, 1.17); Mg (-1.43, 2.92, 0.58); C (-0.04, 5.87, -0.28); Cl (1.09, 8.89, -1.28); Mg (-0.81, 7.88, -0.33); C (-0.61, 4.79, -0.00); Cl (-3.36, 1.95, 0.89); Mg (1.48, 3.74, 0.02); C (2.94, 4.99, -0.69); Cl (-2.68, 8.77, 0.33); Mg (1.94, 6.74, -1.03)